## Enthalpies of isomers, computed (isolated molecules, 298.15 K)

### C9H17NO2 (±0.5 kcal/mol)

isomer: enthalpy above the lowest of these (kcal/mol)
C1CCO[C@H]2CNCO[C@@H]2CC1: 0.0
N[C@H]1C[C@H]2CCO[C@@H](CO)C[C@@H]21: 6.2
CCOCO[C@H]1C[C@H]2NCC[C@H]21: 16.3
CO[C@]12CCC[C@H]1CC[C@H]2NO: 23.1
CCO[C@]12CCCC[C@@H]1NOC2: 25.2

### C7H11NO (±0.19 kcal/mol)

CC(=O)/C=C/[C@H]1C[C@H]1N: 0.0
CC(=O)/C=C/[C@H]1C[C@@H]1N: 0.0
CC(=O)/C=C\[C@H]1C[C@H]1N: 1.9
CC(=O)/C=C\[C@H]1C[C@@H]1N: 2.1

### C8H9FO3 (±0.2 kcal/mol)

C=C/C=C(\CF)C(=O)CC(=O)O: 0.0
C=C/C=C(/CF)C(=O)CC(=O)O: 0.6

### C12H14ClNO (±0.2 kcal/mol)

C=C[C@H](N)OC/C=C/c1ccc(Cl)cc1: 0.0
C=C[C@H](N)OC/C=C\c1ccc(Cl)cc1: 1.7

### C11H13NO (±0.6 kcal/mol)

C=C(C)c1cccc(NC(C)=O)c1: 0.0
C=C(C)c1ccc(NC(C)=O)cc1: 0.2
NC(=O)c1ccc(C2CCC2)cc1: 5.0
CC(=O)Nc1ccc(C2CC2)cc1: 10.0

### C7H14BNO3 (±0.2 kcal/mol)

CC(=O)CCN(C)/C=C/B(O)O: 0.0
CC(=O)CCN(C)/C=C\B(O)O: 5.0

### C8H13ClF2N2O3S (±0.7 kcal/mol)

N[C@]12C[C@H](S(N)(=O)=O)[C@@H](C(F)F)C[C@H]1O[C@@H]2Cl: 0.0
CN(C[C@H]([C@@H]1N[C@@H]1C(=O)Cl)S(C)(=O)=O)C(F)F: 20.2

### C8H11F3O2 (±0.2 kcal/mol)

CC(=O)O[C@H]1CCC[C@@H]1C(F)(F)F: 0.0
CC(=O)O[C@H]1CCC[C@H]1C(F)(F)F: 2.0